Calculated conformers (gas phase, atoms numbered as in the SMILES, hydrogens last, ±0.1 kcal/mol):

ONc1cnnc2c(/C=C/c3nncs3)nsc12

conformer: shape | energy above the lowest (kcal/mol)
1: H19-O1-N2-C3 -124°; O1-N2-C3-C4 -160°; C7-C8-C9-C10 179°; C9-C10-C11-N12 180° | 0.00
2: H19-O1-N2-C3 -124°; O1-N2-C3-C4 -160°; C7-C8-C9-C10 0°; C9-C10-C11-N12 1° | 0.02
3: H19-O1-N2-C3 122°; O1-N2-C3-C4 -19°; C7-C8-C9-C10 1°; C9-C10-C11-N12 4° | 0.64
4: H19-O1-N2-C3 121°; O1-N2-C3-C4 -20°; C7-C8-C9-C10 179°; C9-C10-C11-N12 -180° | 0.76
5: H19-O1-N2-C3 125°; O1-N2-C3-C4 161°; C7-C8-C9-C10 -179°; C9-C10-C11-N12 1° | 1.27

CS[C@@H]1CCC[C@H](O)N1

1: C1-S2-C3-C4 179°; C6-C7-O8-H21 -72°; S2 on C3 axial; O8 on C7 axial | 0.00
2: C1-S2-C3-C4 62°; C6-C7-O8-H21 -66°; S2 on C3 equatorial; O8 on C7 equatorial | 1.66
3: C1-S2-C3-C4 -63°; C6-C7-O8-H21 -64°; S2 on C3 axial; O8 on C7 axial | 1.72
4: C1-S2-C3-C4 -80°; C6-C7-O8-H21 -68°; S2 on C3 equatorial; O8 on C7 equatorial | 3.00
5: C1-S2-C3-C4 -171°; C6-C7-O8-H21 -67°; S2 on C3 equatorial; O8 on C7 equatorial | 3.19

CC(=O)OC(=O)CCCl

1: C1-C2-O4-C5 38°; C2-O4-C5-O6 17°; O4-C5-C7-C8 47°; C5-C7-C8-Cl9 58° | 0.00
2: C1-C2-O4-C5 45°; C2-O4-C5-O6 10°; O4-C5-C7-C8 147°; C5-C7-C8-Cl9 -68° | 0.17
3: C1-C2-O4-C5 152°; C2-O4-C5-O6 -29°; O4-C5-C7-C8 176°; C5-C7-C8-Cl9 180° | 0.27
4: C1-C2-O4-C5 -171°; C2-O4-C5-O6 -143°; O4-C5-C7-C8 147°; C5-C7-C8-Cl9 -70° | 0.30
5: C1-C2-O4-C5 174°; C2-O4-C5-O6 124°; O4-C5-C7-C8 134°; C5-C7-C8-Cl9 175° | 0.63

C[Si](C)(C)[C@@H]1C[C@@H]1CF

1: C1-Si2-C5-C6 158°; C6-C7-C8-F9 -141° | 0.00
2: C1-Si2-C5-C6 -111°; C6-C7-C8-F9 81° | 0.76
3: C1-Si2-C5-C6 -121°; C6-C7-C8-F9 -32° | 1.27

C[Si](C)(C)[C@@H]1C[C@H]1CF

1: C1-Si2-C5-C6 157°; C6-C7-C8-F9 149° | 0.00
2: C1-Si2-C5-C6 35°; C6-C7-C8-F9 36° | 1.07

COC(=O)[C@@H]1COCN[C@@H]1C#N

1: C1-O2-C3-O4 -1°; O2-C3-C5-C6 -73°; C3 on C5 axial; C11 on C10 equatorial; hydrogen bond N9-H···O4 2.29 Å | 0.00
2: C1-O2-C3-O4 2°; O2-C3-C5-C6 170°; C3 on C5 equatorial; C11 on C10 axial | 0.49
3: C1-O2-C3-O4 -2°; O2-C3-C5-C6 111°; C3 on C5 axial; C11 on C10 equatorial | 1.13
4: C1-O2-C3-O4 2°; O2-C3-C5-C6 164°; C3 on C5 equatorial; C11 on C10 axial | 2.03
5: C1-O2-C3-O4 1°; O2-C3-C5-C6 162° | 6.91